# Tautomers, computed (isolated molecules, 298.15 K, machine-learned potential, ±0.4 kcal/mol)

| tautomer A | tautomer B | ΔH (A to B) (kcal/mol) | ΔG (A to B) (kcal/mol) |
| --- | --- | --- | --- |
| CC(=O)SC[N+](=O)[O-] | C=C(O)SC=[N+]([O-])O | 28.8 | 29.9 |
| CC(=O)SC[N+](=O)[O-] | C=C(O)SC[N+](=O)[O-] | 17.5 | 18.7 |
| CC(=O)SC[SiH3] | C=C(O)SC[SiH3] | 21.8 | 22.3 |
| CC(C)CC(=O)SCS | CC(C)C=C(O)SCS | 19.1 | 18.7 |
| CCCC(=O)SC | CCC=C(O)SC | 19.8 | 19.5 |
| CCCSC(=O)CS | CCCSC(O)=CS | 15.9 | 16.2 |
| CCCSC(=O)CS | CCCSC(O)C=S | 20.4 | 20.7 |